Tautomers, calculated (isolated molecules, 298.15 K, ±0.3 kcal/mol):

tautomer A: tautomer B; ΔH (A to B) (kcal/mol); ΔG (A to B) (kcal/mol)
- O=c1[nH]cccc1Cl: Oc1ncccc1Cl; -0.3; -0.2
- S=C1CC(=S)NN1: Sc1cc(S)[nH]n1; -12.3; -13.5
- S=C1CC(S)=NN1: Sc1cc(S)[nH]n1; -6.1; -6.7
- S=c1cc(S)[nH][nH]1: Sc1cc(S)[nH]n1; -11.7; -12.4
- SC1=NN=C(S)C1: Sc1cc(S)[nH]n1; -14.5; -15.3
- C=C(O)N(C)CCC#N: CC(=O)N(C)CCC#N; -25.0; -25.6